Enthalpies of isomers of C11H21ClN2O (calculated, gas phase, 298.15 K, from a machine-learned potential, ±1 kJ/mol)

isomer: relative enthalpy (kJ/mol)
- CN[C@]12NC[C@H](Cl)C[C@@H]1CCC[C@@H]2OC: 0.0
- CN[C@]12NC[C@H](Cl)C[C@H]1CCC[C@@H]2OC: 1.2
- CN[C@]12NC[C@@H](Cl)C[C@H]1CCC[C@H]2OC: 8.0
- CN[C@]12NC[C@H](Cl)C[C@@H]1CCC[C@H]2OC: 20.5